**Deprotonation enthalpy by substituent (calculated, gas phase, 298.15 K, machine-learned potential, ±1.8 kJ/mol)**

| substituent | molecule | product | deprotonation enthalpy (kJ/mol) |
| --- | --- | --- | --- |
| cyano | CC(CS)CC#N | CC([CH-]C#N)CS | 1542 |
| carbamoyl | CC(CS)CC(N)=O | CC([CH-]C(N)=O)CS | 1539 |
| acetyl | CC(=O)CC(C)CS | CC(=O)[CH-]C(C)CS | 1503 |
| methylsulfonyl | CC(CS)CS(C)(=O)=O | CC([CH-]S(C)(=O)=O)CS | 1508 |
| nitro | CC(CS)C[N+](=O)[O-] | CC([CH-][N+](=O)[O-])CS | 1465 |
| carboxy | CC(CS)CC(=O)O | CC([CH-]C(=O)O)CS | 1514 |
| methoxycarbonyl | COC(=O)CC(C)CS | COC(=O)[CH-]C(C)CS | 1525 |
| formyl | CC(CS)CC=O | CC([CH-]C=O)CS | 1493 |